A relaxed molecule: calculated positions (Å); atoms in the order of the SMILES, hydrogens last

atom	x (Å)	y (Å)	z (Å)
C1	-1.325	-1.643	-2.813
C2	-0.544	-1.561	-1.529
O3	-0.853	-2.191	-0.542
C4	0.667	-0.647	-1.538
C5	1.208	-0.389	-0.164
C6	2.027	0.822	0.113
C7	0.599	0.748	0.630
C8	0.409	0.537	2.061
C9	-0.539	0.973	2.895
N10	-1.654	1.819	2.526
O11	-2.396	2.148	3.445
O12	-1.804	2.162	1.359
H13	-1.826	-0.690	-2.989
H14	-0.657	-1.818	-3.656
H15	-2.065	-2.434	-2.749
H16	0.404	0.291	-2.034
H17	1.422	-1.120	-2.175
H18	1.439	-1.277	0.407
H19	2.206	1.518	-0.693
H20	2.823	0.748	0.839
H21	-0.130	1.353	0.122
H22	1.159	-0.086	2.540
H23	-0.564	0.737	3.945

Bonds of each atom but hydrogen, with their lengths:
C1: C2 1.505, H13 1.091, H14 1.090, H15 1.085
C2: C1 1.505, O3 1.211, C4 1.517
O3: C2 1.211
C4: C2 1.517, C5 1.499, H16 1.093, H17 1.095
C5: C4 1.499, C6 1.488, C7 1.515, H18 1.081
C6: C5 1.488, C7 1.521, H19 1.080, H20 1.080
C7: C5 1.515, C6 1.521, C8 1.459, H21 1.075
C8: C7 1.459, C9 1.336, H22 1.086
C9: C8 1.336, N10 1.447, H23 1.076
N10: C9 1.447, O11 1.226, O12 1.226
O11: N10 1.226
O12: N10 1.226

Double bonds: C2=O3, C8=C9, N10=O11

C8=C9 Z: C7 and N10 on the same side

SMILES: CC(=O)C[C@H]1C[C@@H]1/C=C\[N+](=O)[O-]